# Calculated conformers (isolated molecules, atoms numbered as in the SMILES, hydrogens last, ±0.4 kJ/mol)

## O=C[C@@H]1[C@H](CCO)C(Cl)(Cl)[C@@H]1SC(=O)O

| conformer | shape | energy above the lowest (kJ/mol) |
| --- | --- | --- |
| 1 | O1-C2-C3-C4 -68°; C3-C4-C5-C6 74°; C4-C5-C6-O7 59°; C5-C6-O7-H23 180°; C8-C11-S12-C13 160° | 0.00 |
| 2 | O1-C2-C3-C4 -65°; C3-C4-C5-C6 80°; C4-C5-C6-O7 -50°; C5-C6-O7-H23 -47°; C8-C11-S12-C13 171°; hydrogen bond O7-H···O1 1.98 Å | 1.29 |
| 3 | O1-C2-C3-C4 -78°; C3-C4-C5-C6 179°; C4-C5-C6-O7 -60°; C5-C6-O7-H23 -72°; C8-C11-S12-C13 156° | 4.03 |
| 4 | O1-C2-C3-C4 -65°; C3-C4-C5-C6 80°; C4-C5-C6-O7 -50°; C5-C6-O7-H23 -48°; C8-C11-S12-C13 136°; hydrogen bond O7-H···O1 1.99 Å | 4.86 |
| 5 | O1-C2-C3-C4 -166°; C3-C4-C5-C6 68°; C4-C5-C6-O7 -63°; C5-C6-O7-H23 -178°; C8-C11-S12-C13 161° | 5.24 |

## O=C[C@H]1[C@H](CO)NCN1/C(=N/c1cncs1)O[C@H](O)CS

| conformer | shape | energy above the lowest (kJ/mol) |
| --- | --- | --- |
| 1 | O1-C2-C3-C4 86°; C3-C4-C5-O6 176°; C4-C5-O6-H27 46°; C8-N9-C10-N11 176°; C10-N11-C12-C13 -43° | 0.00 |
| 2 | O1-C2-C3-C4 -107°; C3-C4-C5-O6 -170°; C4-C5-O6-H27 178°; C8-N9-C10-N11 -178°; C10-N11-C12-C13 162°; hydrogen bond O19-H···O1 1.97 Å | 0.85 |
| 3 | O1-C2-C3-C4 -91°; C3-C4-C5-O6 177°; C4-C5-O6-H27 43°; C8-N9-C10-N11 -178°; C10-N11-C12-C13 159°; hydrogen bond O19-H···O1 1.98 Å | 3.03 |
| 4 | O1-C2-C3-C4 74°; C3-C4-C5-O6 -63°; C4-C5-O6-H27 176°; C8-N9-C10-N11 -166°; C10-N11-C12-C13 -132° | 6.77 |
| 5 | O1-C2-C3-C4 84°; C3-C4-C5-O6 -63°; C4-C5-O6-H27 95°; C8-N9-C10-N11 -178°; C10-N11-C12-C13 124° | 7.32 |

## O=C[C@H]1[C@H](CO)NCN1/C(=N/c1cncs1)O[C@@H](O)CS

| conformer | shape | energy above the lowest (kJ/mol) |
| --- | --- | --- |
| 1 | O1-C2-C3-C4 25°; C3-C4-C5-O6 -171°; C4-C5-O6-H27 42°; C8-N9-C10-N11 -159°; C10-N11-C12-C13 -126°; hydrogen bond O6-H···N7 2.25 Å | 0.00 |
| 2 | O1-C2-C3-C4 95°; C3-C4-C5-O6 176°; C4-C5-O6-H27 46°; C8-N9-C10-N11 4°; C10-N11-C12-C13 -124° | 3.01 |
| 3 | O1-C2-C3-C4 81°; C3-C4-C5-O6 173°; C4-C5-O6-H27 -171°; C8-N9-C10-N11 -166°; C10-N11-C12-C13 -147° | 6.29 |
| 4 | O1-C2-C3-C4 26°; C3-C4-C5-O6 -172°; C4-C5-O6-H27 43°; C8-N9-C10-N11 -160°; C10-N11-C12-C13 46°; hydrogen bond O6-H···N7 2.27 Å | 9.02 |
| 5 | O1-C2-C3-C4 -95°; C3-C4-C5-O6 -59°; C4-C5-O6-H27 -172°; C8-N9-C10-N11 -8°; C10-N11-C12-C13 -53° | 13.10 |

## O=C[C@H]1[C@H]2CCC[C@H]2C[C@H]1Cl

| conformer | shape | energy above the lowest (kJ/mol) |
| --- | --- | --- |
| 1 | O1-C2-C3-C4 26° | 0.00 |
| 2 | O1-C2-C3-C4 88° | 0.20 |
| 3 | O1-C2-C3-C4 122° | 2.01 |
| 4 | O1-C2-C3-C4 20° | 5.45 |
| 5 | O1-C2-C3-C4 106° | 5.88 |